# Conformers of O=C(OCCO)n1nnc([N+](=O)[O-])n1, calculated (isolated molecules, atoms numbered as in the SMILES, hydrogens last, ±0.4 kJ/mol)

conformer,shape,ΔE (kJ/mol)
1,O1-C2-O3-C4 2°; C2-O3-C4-C5 179°; O3-C4-C5-O6 -64°; C4-C5-O6-H19 69°; O1-C2-N7-N8 3°,0.00
2,O1-C2-O3-C4 2°; C2-O3-C4-C5 -180°; O3-C4-C5-O6 -64°; C4-C5-O6-H19 68°; O1-C2-N7-N8 -178°,0.08
3,O1-C2-O3-C4 5°; C2-O3-C4-C5 91°; O3-C4-C5-O6 -56°; C4-C5-O6-H19 -57°; O1-C2-N7-N8 176°,2.26
4,O1-C2-O3-C4 -4°; C2-O3-C4-C5 68°; O3-C4-C5-O6 -97°; C4-C5-O6-H19 55°; O1-C2-N7-N8 -1°; hydrogen bond O6-H···O1 2.02 Å,5.44